Computed vibrations of CC[C@@H]1CC[C@@H](O)CC1, C8H16O (gas phase, harmonic)

Frequencies (harmonic, cm-1): 75, 105, 196, 217, 227, 270, 275, 329, 350, 405, 446, 471, 491, 592, 765, 798, 806, 877, 913, 937, 968, 987, 1032, 1047, 1065, 1082, 1093, 1112, 1131, 1166, 1189, 1226, 1254, 1282, 1284, 1310, 1318, 1343, 1347, 1360, 1377, 1395, 1404, 1411, 1418, 1446, 1486, 1491, 1494, 1499, 1508, 1510, 1516, 2973, 2986, 3007, 3011, 3019, 3021, 3036, 3038, 3056, 3066, 3073, 3085, 3093, 3110, 3120, 3836
Zero-point energy: 607.9 kJ/mol
Entropy at 298.15 K (vibrations below 60 cm^-1 counted as 60): 396.0 J/(mol K)
Rotational constants (GHz): 3.754, 0.880, 0.757